## Vibrations of CC/C(=N\c1cccnc1)c1nnnn1C(C)C, C12H16N6, computed (isolated molecules, harmonic)

Harmonic vibrations (cm^-1): 22, 34, 49, 56, 81, 101, 132, 141, 164, 194, 220, 240, 255, 271, 279, 302, 336, 407, 410, 435, 466, 511, 566, 596, 627, 653, 664, 706, 726, 732, 767, 802, 835, 840, 909, 931, 942, 955, 966, 968, 999, 1026, 1038, 1047, 1062, 1086, 1094, 1115, 1129, 1151, 1172, 1204, 1212, 1221, 1253, 1260, 1283, 1297, 1319, 1353, 1356, 1360, 1408, 1414, 1418, 1430, 1447, 1466, 1484, 1492, 1494, 1504, 1506, 1508, 1514, 1519, 1549, 1613, 1630, 1690, 3046, 3048, 3055, 3068, 3116, 3117, 3130, 3131, 3135, 3137, 3139, 3150, 3167, 3183, 3195, 3213
Zero-point energy: 175.0 kcal/mol
Entropy at 298.15 K (vibrations below 60 cm^-1 counted as 60): 553.5 J/(mol K)
Rotational constants (GHz): 0.736, 0.261, 0.219